## Geometry and vibrations, computed (isolated molecules, Å, at the energy minimum)

### CC(=O)O[C@@H]1C[C@@H]1C(F)(F)F, C6H7F3O2

Harmonic vibrations (cm^-1): 34, 50, 61, 87, 145, 180, 260, 296, 357, 413, 438, 505, 537, 595, 613, 636, 717, 788, 829, 838, 924, 1004, 1011, 1060, 1073, 1080, 1091, 1134, 1168, 1186, 1201, 1236, 1273, 1301, 1403, 1419, 1450, 1481, 1487, 1511, 1818, 3068, 3144, 3165, 3185, 3202, 3211, 3263
Zero-point energy: 81.4 kcal/mol
Entropy at 298.15 K (vibrations below 60 cm^-1 counted as 60): 434.3 J/(mol K)
Rotational constants (GHz): 1.819, 0.818, 0.722

18
CC(=O)O[C@@H]1C[C@@H]1C(F)(F)F
C -0.1853 -2.8250 -0.4872
C 0.1251 -1.4458 -0.9767
O -0.0926 -1.0130 -2.0744
O 0.7024 -0.7092 0.0102
C 0.9629 0.6260 -0.3380
C 1.2801 1.5374 0.7897
C -0.0288 1.6804 0.0488
C -1.3051 1.3193 0.7339
F -1.9185 2.4184 1.1942
F -2.1597 0.7174 -0.1031
F -1.1349 0.4999 1.7761
H -0.9725 -2.7633 0.2622
H -0.5161 -3.4352 -1.3193
H 0.6904 -3.2619 -0.0146
H 1.4571 0.7442 -1.2891
H 2.0316 2.2963 0.6451
H 1.2199 1.1091 1.7780
H -0.1559 2.5048 -0.6359

### CC(=O)O[C@@H]1C[C@H]1C(F)(F)F, C6H7F3O2

Harmonic vibrations (cm^-1): 36, 56, 61, 87, 121, 168, 235, 270, 380, 403, 412, 482, 548, 581, 607, 647, 661, 801, 861, 890, 962, 1001, 1007, 1035, 1068, 1073, 1096, 1110, 1171, 1197, 1206, 1240, 1272, 1300, 1376, 1412, 1453, 1481, 1488, 1521, 1817, 3068, 3143, 3164, 3185, 3209, 3211, 3263
Zero-point energy: 81.2 kcal/mol
Entropy at 298.15 K (vibrations below 60 cm^-1 counted as 60): 440.0 J/(mol K)
Rotational constants (GHz): 2.804, 0.503, 0.486

18
CC(=O)O[C@@H]1C[C@H]1C(F)(F)F
C -2.9148 0.5852 1.4097
C -1.6034 -0.1282 1.2945
O -1.1471 -0.9099 2.0826
O -0.9662 0.2254 0.1485
C 0.2836 -0.3943 -0.0349
C 1.5040 0.3205 0.4322
C 1.1509 0.2831 -1.0353
C 1.9615 -0.5414 -1.9718
F 1.2557 -0.8985 -3.0514
F 3.0362 0.1249 -2.4098
F 2.4014 -1.6683 -1.3955
H -3.4461 0.2212 2.2811
H -3.5034 0.4248 0.5096
H -2.7366 1.6547 1.5028
H 0.2629 -1.4717 0.0147
H 2.3301 -0.2830 0.7738
H 1.3648 1.2672 0.9295
H 0.7668 1.1882 -1.4803

### CC(=O)O[C@@H]1C[C@@H]1Cl, C5H7ClO2

Harmonic vibrations (cm^-1): 58, 62, 93, 168, 221, 306, 378, 430, 544, 608, 665, 693, 815, 821, 913, 998, 1018, 1049, 1071, 1079, 1097, 1122, 1171, 1232, 1268, 1323, 1400, 1416, 1481, 1484, 1487, 1817, 3067, 3143, 3154, 3184, 3195, 3213, 3253
Zero-point energy: 72.2 kcal/mol
Entropy at 298.15 K (vibrations below 60 cm^-1 counted as 60): 387.2 J/(mol K)
Rotational constants (GHz): 2.691, 1.261, 1.068

15
CC(=O)O[C@@H]1C[C@@H]1Cl
C 2.3543 -1.1349 0.1434
C 1.3985 -0.0384 -0.2082
O 1.5423 0.7825 -1.0716
O 0.3060 -0.0801 0.6001
C -0.6826 0.8576 0.2713
C -2.0624 0.5034 0.7165
C -1.7102 0.4671 -0.7446
Cl -1.5606 -1.0796 -1.5399
H 2.5838 -1.1014 1.2057
H 3.2580 -1.0265 -0.4447
H 1.8855 -2.0946 -0.0658
H -0.3438 1.8824 0.2746
H -2.1660 -0.4552 1.2015
H -2.7151 1.2878 1.0668
H -2.0879 1.2300 -1.4052

### CC(=O)O[C@@H]1C[C@H]1Cl, C5H7ClO2

Harmonic vibrations (cm^-1): 40, 61, 91, 128, 256, 303, 331, 413, 460, 606, 645, 717, 820, 912, 938, 973, 1024, 1032, 1070, 1073, 1096, 1106, 1178, 1238, 1264, 1291, 1404, 1418, 1481, 1487, 1488, 1816, 3068, 3142, 3156, 3184, 3206, 3210, 3255
Zero-point energy: 72.0 kcal/mol
Entropy at 298.15 K (vibrations below 60 cm^-1 counted as 60): 391.6 J/(mol K)
Rotational constants (GHz): 3.815, 0.908, 0.780

15
CC(=O)O[C@@H]1C[C@H]1Cl
C 1.0900 -1.5285 -1.9269
C 0.0146 -0.7272 -1.2607
O -1.1612 -0.7849 -1.4934
O 0.5463 0.1071 -0.3301
C -0.3975 0.8946 0.3561
C 0.0950 1.5025 1.6258
C -0.9023 0.3778 1.6570
Cl -2.5534 0.7183 2.1145
H 0.6459 -2.1649 -2.6832
H 1.8212 -0.8608 -2.3769
H 1.6068 -2.1334 -1.1848
H -1.0814 1.4394 -0.2762
H -0.2588 2.4911 1.8722
H 1.1028 1.2649 1.9305
H -0.5679 -0.5961 1.9761

### CC(=O)O[C@@H]1C[C@@H]1N, C5H9NO2

Harmonic vibrations (cm^-1): 66, 96, 97, 172, 265, 303, 331, 388, 469, 565, 605, 694, 793, 828, 843, 856, 952, 990, 1045, 1057, 1072, 1104, 1130, 1165, 1175, 1252, 1278, 1289, 1390, 1414, 1424, 1481, 1488, 1499, 1653, 1803, 3066, 3115, 3142, 3155, 3181, 3189, 3253, 3513, 3602
Zero-point energy: 89.0 kcal/mol
Entropy at 298.15 K (vibrations below 60 cm^-1 counted as 60): 380.2 J/(mol K)
Rotational constants (GHz): 3.845, 1.511, 1.358

17
CC(=O)O[C@@H]1C[C@@H]1N
C -0.5664 0.8574 2.5476
C -0.6792 -0.0365 1.3513
O -1.7040 -0.4705 0.8927
O 0.5407 -0.2950 0.8357
C 0.5375 -1.0634 -0.3440
C 1.5282 -0.6420 -1.3752
C 0.0528 -0.4318 -1.6109
N -0.4385 0.9122 -1.5229
H -0.2184 1.8359 2.2216
H -1.5356 0.9484 3.0244
H 0.1672 0.4595 3.2446
H 0.3297 -2.1097 -0.1788
H 2.0897 0.2481 -1.1351
H 2.0491 -1.4019 -1.9360
H -0.4276 -1.1185 -2.2997
H -0.2961 1.4025 -2.3944
H -1.4292 0.9054 -1.3209

### CC(=O)O[C@@H]1C[C@H]1N, C5H9NO2

Harmonic vibrations (cm^-1): 47, 66, 99, 134, 261, 322, 345, 360, 451, 485, 610, 660, 816, 834, 844, 899, 954, 1005, 1044, 1054, 1073, 1100, 1115, 1167, 1194, 1242, 1277, 1282, 1348, 1410, 1432, 1481, 1488, 1508, 1658, 1805, 3066, 3113, 3142, 3158, 3182, 3205, 3257, 3511, 3598
Zero-point energy: 88.8 kcal/mol
Entropy at 298.15 K (vibrations below 60 cm^-1 counted as 60): 387.8 J/(mol K)
Rotational constants (GHz): 4.478, 1.283, 1.074

17
CC(=O)O[C@@H]1C[C@H]1N
C 0.1683 2.3511 -1.8657
C 0.3593 0.9671 -1.3235
O 1.3100 0.2583 -1.5229
O -0.6951 0.6019 -0.5599
C -0.5908 -0.6920 -0.0044
C -1.3138 -0.8963 1.2807
C 0.1956 -0.8550 1.2474
N 0.8908 -2.0998 1.3929
H 0.9832 2.5894 -2.5394
H 0.1457 3.0625 -1.0424
H -0.7851 2.4163 -2.3844
H -0.5478 -1.4884 -0.7309
H -1.7759 -1.8582 1.4367
H -1.8258 -0.0415 1.6943
H 0.6443 0.0589 1.6240
H 1.7890 -2.0575 0.9306
H 1.0481 -2.3168 2.3672